Distorted molecules: computed positions (Å), relaxed positions (Å), forces (meV/Å, ±9) and work on the way back, half of force times distance (meV); atoms in the order of the SMILES, hydrogens last

# CC(=O)N[C@H]1CC[C@H]1N(C)C

| atom | x (Å) | y (Å) | z (Å) | x0 (Å) | y0 (Å) | z0 (Å) | Fx (meV/Å) | Fy (meV/Å) | Fz (meV/Å) | work (meV) |
| --- | --- | --- | --- | --- | --- | --- | --- | --- | --- | --- |
| C1 | -3.174 | -1.784 | -0.049 | -3.140 | -1.791 | -0.042 | 1534 | -625 | -114 | 28 |
| C2 | -2.583 | -0.366 | -0.007 | -2.601 | -0.384 | 0.050 | -1157 | 10 | 1272 | 47 |
| O3 | -3.336 | 0.592 | 0.182 | -3.333 | 0.584 | 0.179 | 671 | -340 | -527 | 3 |
| N4 | -1.235 | -0.246 | -0.032 | -1.254 | -0.262 | -0.016 | -147 | -680 | -223 | 5 |
| C5 | -0.598 | 1.060 | 0.040 | -0.616 | 1.029 | 0.040 | -746 | -806 | -70 | 19 |
| C6 | -0.519 | 1.586 | 1.494 | -0.521 | 1.590 | 1.476 | -679 | -112 | 427 | -3 |
| C7 | 0.837 | 0.874 | 1.642 | 0.845 | 0.878 | 1.622 | -644 | -313 | -877 | 6 |
| C8 | 0.900 | 0.838 | 0.087 | 0.920 | 0.835 | 0.084 | 1527 | -215 | 661 | 15 |
| N9 | 1.475 | -0.335 | -0.541 | 1.446 | -0.355 | -0.548 | -2088 | -356 | -1389 | 39 |
| C10 | 2.804 | -0.615 | -0.153 | 2.815 | -0.596 | -0.127 | 651 | 1370 | 1348 | 34 |
| C11 | 1.354 | -0.229 | -2.017 | 1.380 | -0.214 | -1.996 | 2145 | 1433 | 1421 | 54 |
| H12 | -3.881 | -1.838 | -0.880 | -3.850 | -1.837 | -0.864 | 165 | -127 | 178 | 4 |
| H13 | -2.341 | -2.548 | -0.163 | -2.362 | -2.536 | -0.191 | -1077 | 748 | -147 | 18 |
| H14 | -3.686 | -2.044 | 0.890 | -3.681 | -2.014 | 0.876 | 124 | 485 | -373 | 10 |
| H15 | -0.654 | -1.084 | -0.136 | -0.655 | -1.060 | -0.152 | -232 | 778 | 15 | 9 |
| H16 | -1.019 | 1.680 | -0.746 | -1.033 | 1.689 | -0.718 | 28 | 256 | 126 | 3 |
| H17 | -0.404 | 2.669 | 1.523 | -0.416 | 2.673 | 1.467 | -67 | -44 | -26 | 1 |
| H18 | -1.329 | 1.277 | 2.191 | -1.324 | 1.305 | 2.149 | 471 | 265 | -667 | 19 |
| H19 | 0.740 | -0.124 | 2.045 | 0.726 | -0.127 | 2.025 | -68 | -244 | 125 | 0 |
| H20 | 1.589 | 1.409 | 2.157 | 1.641 | 1.392 | 2.154 | 884 | 431 | 462 | 19 |
| H21 | 1.426 | 1.731 | -0.244 | 1.410 | 1.745 | -0.295 | 77 | 452 | -233 | 8 |
| H22 | 3.483 | 0.227 | -0.432 | 3.487 | 0.226 | -0.418 | 12 | -479 | 63 | 1 |
| H23 | 2.828 | -0.714 | 0.942 | 2.856 | -0.708 | 0.954 | 162 | 52 | -297 | 1 |
| H24 | 3.148 | -1.533 | -0.562 | 3.179 | -1.515 | -0.585 | 297 | -692 | -545 | 5 |
| H25 | 1.726 | -1.113 | -2.476 | 1.735 | -1.129 | -2.469 | 232 | -780 | -326 | 6 |
| H26 | 2.004 | 0.638 | -2.361 | 1.995 | 0.625 | -2.354 | -677 | -714 | 76 | 8 |
| H27 | 0.358 | -0.058 | -2.295 | 0.350 | -0.042 | -2.303 | -1400 | 248 | -367 | 9 |

Sum of the work: 365 meV. Energy above the relaxed shape: 365 meV

# NCC(=O)/C=C/[C@H](O)[N+](=O)[O-]

| atom | x (Å) | y (Å) | z (Å) | x0 (Å) | y0 (Å) | z0 (Å) | Fx (meV/Å) | Fy (meV/Å) | Fz (meV/Å) | work (meV) |
| --- | --- | --- | --- | --- | --- | --- | --- | --- | --- | --- |
| N1 | 2.843 | -2.238 | -1.469 | 2.850 | -2.156 | -1.557 | -742 | 6778 | -7722 | 615 |
| C2 | 2.212 | -0.937 | -1.119 | 2.212 | -0.937 | -1.119 | 472 | -1275 | 718 | 0 |
| C3 | 0.756 | -1.055 | -0.708 | 0.756 | -1.055 | -0.708 | -36 | -11 | -34 | 0 |
| O4 | 0.162 | -2.111 | -0.739 | 0.162 | -2.111 | -0.739 | -1 | 88 | 32 | 0 |
| C5 | 0.104 | 0.210 | -0.264 | 0.104 | 0.210 | -0.264 | -47 | -11 | -4 | 0 |
| C6 | -1.162 | 0.210 | 0.151 | -1.162 | 0.210 | 0.151 | 31 | 16 | -11 | 0 |
| C7 | -1.867 | 1.459 | 0.592 | -1.867 | 1.459 | 0.592 | -11 | -28 | 11 | 0 |
| O8 | -1.094 | 2.591 | 0.646 | -1.094 | 2.591 | 0.646 | 23 | 19 | 21 | 0 |
| N9 | -2.427 | 1.157 | 1.985 | -2.427 | 1.157 | 1.985 | 14 | 14 | 14 | 0 |
| O10 | -3.407 | 0.444 | 2.040 | -3.407 | 0.444 | 2.040 | -13 | -10 | -1 | 0 |
| O11 | -1.814 | 1.623 | 2.932 | -1.814 | 1.623 | 2.932 | 0 | -1 | -10 | 0 |
| H12 | 2.324 | -2.551 | -2.327 | 2.324 | -2.551 | -2.327 | 937 | -108 | 1463 | 0 |
| H13 | 2.800 | -2.847 | -0.820 | 2.800 | -2.847 | -0.820 | -762 | -5241 | 5720 | 0 |
| H14 | 2.759 | -0.515 | -0.271 | 2.759 | -0.515 | -0.271 | -64 | 107 | 11 | 0 |
| H15 | 2.270 | -0.182 | -1.908 | 2.270 | -0.182 | -1.908 | 217 | -347 | -182 | 0 |
| H16 | 0.675 | 1.129 | -0.292 | 0.675 | 1.129 | -0.292 | 7 | 15 | 2 | 0 |
| H17 | -1.733 | -0.710 | 0.162 | -1.733 | -0.710 | 0.162 | -4 | -12 | 0 | 0 |
| H18 | -2.750 | 1.645 | -0.015 | -2.750 | 1.645 | -0.015 | -8 | 8 | -11 | 0 |
| H19 | -0.663 | 2.598 | 1.512 | -0.663 | 2.598 | 1.512 | -12 | -2 | -18 | 0 |

Sum of the work: 615 meV. Energy above the relaxed shape: 555 meV

# ClCC1CC1

| atom | x (Å) | y (Å) | z (Å) | x0 (Å) | y0 (Å) | z0 (Å) | Fx (meV/Å) | Fy (meV/Å) | Fz (meV/Å) | work (meV) |
| --- | --- | --- | --- | --- | --- | --- | --- | --- | --- | --- |
| Cl1 | -0.430 | 2.723 | -0.020 | -0.430 | 2.723 | -0.020 | -2 | 7 | 4 | 0 |
| C2 | 0.558 | 1.258 | -0.331 | 0.558 | 1.258 | -0.331 | 0 | 20 | 28 | 0 |
| C3 | -0.296 | 0.043 | -0.459 | -0.296 | 0.043 | -0.459 | -146 | -31 | -12 | 0 |
| C4 | 0.311 | -1.282 | -0.085 | 0.311 | -1.282 | -0.085 | -100 | -95 | 7 | 0 |
| C5 | -0.742 | -0.658 | 0.788 | -0.742 | -0.658 | 0.788 | -3437 | -1600 | -91 | 0 |
| H6 | 1.123 | 1.462 | -1.236 | 1.123 | 1.462 | -1.236 | -4 | -11 | -7 | 0 |
| H7 | 1.244 | 1.165 | 0.507 | 1.244 | 1.165 | 0.507 | 10 | 8 | 2 | 0 |
| H8 | -0.986 | 0.050 | -1.291 | -0.986 | 0.050 | -1.291 | 19 | 1 | -5 | 0 |
| H9 | 0.041 | -2.144 | -0.675 | 0.041 | -2.144 | -0.675 | 15 | 23 | -5 | 0 |
| H10 | 1.329 | -1.282 | 0.277 | 1.329 | -1.282 | 0.277 | 4 | -4 | 29 | 0 |
| H11 | -0.425 | -0.232 | 1.729 | -0.425 | -0.232 | 1.729 | -169 | -60 | 44 | 0 |
| H12 | -1.921 | -1.191 | 0.798 | -1.725 | -1.102 | 0.797 | 3811 | 1743 | 5 | 451 |

Sum of the work: 451 meV. Energy above the relaxed shape: 555 meV

# C=C(/C=C\c1ccncc1)P(C)C

| atom | x (Å) | y (Å) | z (Å) | x0 (Å) | y0 (Å) | z0 (Å) | Fx (meV/Å) | Fy (meV/Å) | Fz (meV/Å) | work (meV) |
| --- | --- | --- | --- | --- | --- | --- | --- | --- | --- | --- |
| C1 | 0.585 | 1.594 | 1.010 | 0.585 | 1.594 | 1.010 | -6 | 19 | -31 | 0 |
| C2 | -0.561 | 0.912 | 1.141 | -0.561 | 0.912 | 1.141 | -21 | -15 | 8 | 0 |
| C3 | -1.600 | 0.937 | 0.093 | -1.600 | 0.937 | 0.093 | 108 | -21 | -35 | 0 |
| C4 | -1.466 | 0.677 | -1.217 | -1.466 | 0.677 | -1.217 | -17 | 157 | -388 | 0 |
| C5 | -0.266 | 0.229 | -1.945 | -0.266 | 0.229 | -1.945 | 429 | -2189 | 4551 | 0 |
| C6 | 0.081 | 0.522 | -3.160 | -0.059 | 0.657 | -3.255 | -7802 | 7476 | -5252 | 1300 |
| C7 | 1.061 | 0.218 | -3.951 | 1.061 | 0.218 | -3.951 | 4071 | -2156 | -1244 | 0 |
| N8 | 1.969 | -0.618 | -3.445 | 1.969 | -0.618 | -3.445 | 1052 | -632 | -178 | 0 |
| C9 | 1.753 | -1.044 | -2.196 | 1.753 | -1.044 | -2.196 | 140 | -67 | -77 | 0 |
| C10 | 0.672 | -0.660 | -1.417 | 0.672 | -0.660 | -1.417 | 39 | -458 | 969 | 0 |
| P11 | -1.078 | 0.059 | 2.672 | -1.078 | 0.059 | 2.672 | -11 | -10 | -1 | 0 |
| C12 | -1.136 | -1.672 | 2.048 | -1.136 | -1.672 | 2.048 | 35 | 5 | 4 | 0 |
| C13 | 0.491 | -0.011 | 3.613 | 0.491 | -0.011 | 3.613 | 34 | 7 | -3 | 0 |
| H14 | 1.338 | 1.605 | 1.783 | 1.338 | 1.605 | 1.783 | 14 | -3 | 18 | 0 |
| H15 | 0.785 | 2.169 | 0.115 | 0.785 | 2.169 | 0.115 | 0 | 4 | -5 | 0 |
| H16 | -2.594 | 1.204 | 0.439 | -2.594 | 1.204 | 0.439 | 5 | -22 | -20 | 0 |
| H17 | -2.343 | 0.819 | -1.838 | -2.343 | 0.819 | -1.838 | 9 | 0 | -44 | 0 |
| H18 | -0.759 | 1.330 | -3.730 | -0.759 | 1.330 | -3.730 | 2222 | -2143 | 1506 | 0 |
| H19 | 1.236 | 0.553 | -4.965 | 1.236 | 0.553 | -4.965 | -330 | 139 | 172 | 0 |
| H20 | 2.486 | -1.735 | -1.799 | 2.486 | -1.735 | -1.799 | -8 | 4 | 6 | 0 |
| H21 | 0.561 | -1.049 | -0.417 | 0.561 | -1.049 | -0.417 | 99 | -91 | 40 | 0 |
| H22 | -1.890 | -1.754 | 1.267 | -1.890 | -1.754 | 1.267 | -11 | 0 | -9 | 0 |
| H23 | -1.420 | -2.333 | 2.865 | -1.420 | -2.333 | 2.865 | -9 | -5 | 6 | 0 |
| H24 | -0.172 | -1.995 | 1.650 | -0.172 | -1.995 | 1.650 | -14 | 4 | 0 | 0 |
| H25 | 0.341 | -0.673 | 4.465 | 0.341 | -0.673 | 4.465 | -5 | -3 | 3 | 0 |
| H26 | 1.319 | -0.390 | 3.012 | 1.319 | -0.390 | 3.012 | -15 | 3 | 5 | 0 |
| H27 | 0.745 | 0.975 | 3.999 | 0.745 | 0.975 | 3.999 | -5 | -3 | -4 | 0 |

Sum of the work: 1300 meV. Energy above the relaxed shape: 1424 meV

# CCCO[SiH2]c1ccc(Cl)cc1

| atom | x (Å) | y (Å) | z (Å) | x0 (Å) | y0 (Å) | z0 (Å) | Fx (meV/Å) | Fy (meV/Å) | Fz (meV/Å) | work (meV) |
| --- | --- | --- | --- | --- | --- | --- | --- | --- | --- | --- |
| C1 | 0.332 | -2.461 | 1.632 | 0.358 | -2.467 | 1.751 | 5912 | 3128 | 10478 | 691 |
| C2 | 0.103 | -3.026 | 0.492 | 0.136 | -3.103 | 0.387 | -1117 | -4580 | -11429 | 758 |
| C3 | -0.345 | -1.967 | -0.693 | -0.202 | -2.083 | -0.676 | 2399 | -2953 | 3856 | 376 |
| O4 | -1.558 | -1.391 | -0.218 | -1.435 | -1.450 | -0.348 | 1386 | -333 | -1163 | 171 |
| Si5 | -1.860 | 0.051 | -0.908 | -1.863 | -0.003 | -0.979 | -1903 | -218 | -1125 | 49 |
| C6 | -0.667 | 1.331 | -0.421 | -0.599 | 1.295 | -0.553 | 1431 | 1913 | -5629 | 386 |
| C7 | -0.084 | 1.439 | 0.777 | -0.131 | 1.432 | 0.761 | -2114 | -1492 | 2983 | 31 |
| C8 | 0.787 | 2.393 | 1.093 | 0.820 | 2.386 | 1.095 | 3873 | 4139 | 652 | 50 |
| C9 | 1.278 | 3.310 | -0.041 | 1.313 | 3.223 | 0.101 | 1661 | -1109 | 7208 | 589 |
| Cl10 | 2.585 | 4.553 | 0.548 | 2.498 | 4.416 | 0.510 | -1897 | -1621 | -1216 | 217 |
| C11 | 0.888 | 3.106 | -1.289 | 0.874 | 3.119 | -1.212 | 802 | 2198 | -1729 | -58 |
| C12 | -0.085 | 2.190 | -1.475 | -0.077 | 2.153 | -1.526 | -4506 | -3152 | -2471 | 103 |
| H13 | 0.559 | -3.225 | 2.492 | 0.603 | -3.217 | 2.501 | -87 | 1099 | -1478 | -4 |
| H14 | 1.297 | -1.734 | 1.664 | 1.178 | -1.748 | 1.713 | -2190 | -1382 | -152 | 136 |
| H15 | -0.465 | -1.960 | 2.058 | -0.537 | -1.941 | 2.078 | -1732 | 1478 | 566 | 82 |
| H16 | 0.921 | -3.654 | 0.030 | 1.033 | -3.638 | 0.070 | 287 | 1252 | 424 | 35 |
| H17 | -0.538 | -3.884 | 0.492 | -0.674 | -3.833 | 0.439 | -1622 | 11 | 375 | 101 |
| H18 | -0.242 | -2.581 | -1.570 | -0.297 | -2.563 | -1.654 | -1417 | 215 | -928 | 80 |
| H19 | 0.614 | -1.415 | -0.659 | 0.597 | -1.336 | -0.741 | -1017 | 1212 | -243 | 66 |
| H20 | -1.929 | -0.166 | -2.443 | -1.955 | -0.046 | -2.456 | 202 | 462 | 1092 | 18 |
| H21 | -3.217 | 0.328 | -0.364 | -3.178 | 0.295 | -0.390 | 179 | 200 | -204 | 3 |
| H22 | -0.606 | 0.841 | 1.541 | -0.507 | 0.779 | 1.539 | 987 | 152 | 171 | 44 |
| H23 | 1.175 | 2.529 | 2.218 | 1.180 | 2.489 | 2.108 | -804 | -121 | -2964 | 163 |
| H24 | 1.260 | 3.800 | -2.048 | 1.273 | 3.779 | -1.967 | -251 | -576 | -49 | 2 |
| H25 | -0.602 | 2.118 | -2.592 | -0.411 | 2.067 | -2.552 | 1541 | 76 | 2972 | 205 |

Sum of the work: 4293 meV. Energy above the relaxed shape: 4280 meV